Computed conformers (gas phase, atoms numbered as in the SMILES, hydrogens last, machine-learned potential, ±0.004 eV)

OCc1ccc(NCc2nn[nH]n2)cn1

conformer	shape	relative energy (eV)
1	H16-O1-C2-C3 2°; O1-C2-C3-C4 178°; C5-C6-N7-C8 -161°; C6-N7-C8-C9 60°; N7-C8-C9-N10 54°; hydrogen bond O1-H···N15 1.97 Å	0.000
2	H16-O1-C2-C3 1°; O1-C2-C3-C4 179°; C5-C6-N7-C8 23°; C6-N7-C8-C9 58°; N7-C8-C9-N10 -123°; hydrogen bond O1-H···N15 1.98 Å	0.009
3	H16-O1-C2-C3 0°; O1-C2-C3-C4 -180°; C5-C6-N7-C8 166°; C6-N7-C8-C9 -171°; N7-C8-C9-N10 36°; hydrogen bond O1-H···N15 1.98 Å	0.012
4	H16-O1-C2-C3 -2°; O1-C2-C3-C4 -178°; C5-C6-N7-C8 22°; C6-N7-C8-C9 167°; N7-C8-C9-N10 -23°; hydrogen bond O1-H···N15 1.97 Å	0.025
5	H16-O1-C2-C3 3°; O1-C2-C3-C4 177°; C5-C6-N7-C8 -165°; C6-N7-C8-C9 169°; N7-C8-C9-N10 158°; hydrogen bond O1-H···N15 1.97 Å	0.037

OCc1ccc(NO)c(CC2CCCCC2)c1

conformer	shape	relative energy (eV)
1	H18-O1-C2-C3 -51°; O1-C2-C3-C4 109°; C5-C6-N7-O8 26°; C6-N7-O8-H24 -122°; C6-C9-C10-C11 -75°; C10 on C11 equatorial	0.000
2	H18-O1-C2-C3 -51°; O1-C2-C3-C4 123°; C5-C6-N7-O8 20°; C6-N7-O8-H24 -122°; C6-C9-C10-C11 99°; C10 on C11 equatorial	0.011
3	H18-O1-C2-C3 51°; O1-C2-C3-C4 -120°; C5-C6-N7-O8 -23°; C6-N7-O8-H24 122°; C6-C9-C10-C11 99°; C10 on C11 equatorial	0.040
4	H18-O1-C2-C3 -50°; O1-C2-C3-C4 117°; C5-C6-N7-O8 -25°; C6-N7-O8-H24 122°; C6-C9-C10-C11 100°; C10 on C11 equatorial	0.040
5	H18-O1-C2-C3 173°; O1-C2-C3-C4 134°; C5-C6-N7-O8 20°; C6-N7-O8-H24 -122°; C6-C9-C10-C11 -166°; C10 on C11 equatorial	0.110

OCc1ccc(OC(F)(F)F)c2nocc12

conformer	shape	relative energy (eV)
1	H17-O1-C2-C3 -61°; O1-C2-C3-C4 132°; C5-C6-O7-C8 -4°; C6-O7-C8-F9 62°	0.000
2	H17-O1-C2-C3 61°; O1-C2-C3-C4 -135°; C5-C6-O7-C8 86°; C6-O7-C8-F9 55°	0.003
3	H17-O1-C2-C3 -61°; O1-C2-C3-C4 134°; C5-C6-O7-C8 124°; C6-O7-C8-F9 97°	0.068
4	H17-O1-C2-C3 180°; O1-C2-C3-C4 0°; C5-C6-O7-C8 -3°; C6-O7-C8-F9 -179°	0.072

OCc1ccc(Oc2ccccc2)c(/N=C/c2ncsn2)c1

conformer	shape	relative energy (eV)
1	H23-O1-C2-C3 56°; O1-C2-C3-C4 52°; C5-C6-O7-C8 -116°; C6-O7-C8-C9 16°; C6-C14-N15-C16 47°	0.000
2	H23-O1-C2-C3 -56°; O1-C2-C3-C4 -51°; C5-C6-O7-C8 -118°; C6-O7-C8-C9 -162°; C6-C14-N15-C16 47°	0.028
3	H23-O1-C2-C3 57°; O1-C2-C3-C4 44°; C5-C6-O7-C8 70°; C6-O7-C8-C9 14°; C6-C14-N15-C16 49°	0.031
4	H23-O1-C2-C3 -56°; O1-C2-C3-C4 139°; C5-C6-O7-C8 -118°; C6-O7-C8-C9 21°; C6-C14-N15-C16 49°	0.033
5	H23-O1-C2-C3 173°; O1-C2-C3-C4 -23°; C5-C6-O7-C8 115°; C6-O7-C8-C9 164°; C6-C14-N15-C16 -45°	0.037

OCc1ccc(Oc2ccccc2)c(/N=C\c2ncsn2)c1

conformer	shape	relative energy (eV)
1	H23-O1-C2-C3 57°; O1-C2-C3-C4 49°; C5-C6-O7-C8 -109°; C6-O7-C8-C9 12°; C6-C14-N15-C16 58°	0.000
2	H23-O1-C2-C3 -55°; O1-C2-C3-C4 -44°; C5-C6-O7-C8 -98°; C6-O7-C8-C9 -158°; C6-C14-N15-C16 -94°	0.019
3	H23-O1-C2-C3 54°; O1-C2-C3-C4 49°; C5-C6-O7-C8 108°; C6-O7-C8-C9 -30°; C6-C14-N15-C16 100°	0.021
4	H23-O1-C2-C3 55°; O1-C2-C3-C4 50°; C5-C6-O7-C8 107°; C6-O7-C8-C9 151°; C6-C14-N15-C16 99°	0.022
5	H23-O1-C2-C3 173°; O1-C2-C3-C4 -20°; C5-C6-O7-C8 96°; C6-O7-C8-C9 159°; C6-C14-N15-C16 93°	0.068

OCc1ccc2c(c1)CCC2

conformer	shape	relative energy (eV)
1	H12-O1-C2-C3 51°; O1-C2-C3-C4 51°	0.000
2	H12-O1-C2-C3 173°; O1-C2-C3-C4 152°	0.049
3	H12-O1-C2-C3 -174°; O1-C2-C3-C4 30°	0.054